# Calculated conformers of CP(C)c1ccc(O[C@]23CCCC[C@H]2C[C@H](NO)CN3CN)cc1 (isolated molecules, atoms numbered as in the SMILES, hydrogens last, from a machine-learned potential, ±0.1 kcal/mol)

conformer	shape	energy above the lowest (kcal/mol)
1	C1-P2-C4-C5 -174°; C6-C7-O8-C9 151°; C7-O8-C9-C10 -52°; C15-C16-N17-O18 177°; C16-N17-O18-H46 134°; O8 on C9 axial; N20 on C9 equatorial; C15 on C14 axial; O8 on C9 equatorial; C10 on C9 axial; C13 on C14 equatorial; N17 on C16 axial; C21 on N20 axial	0.00
2	C1-P2-C4-C5 -172°; C6-C7-O8-C9 -75°; C7-O8-C9-C10 68°; C15-C16-N17-O18 167°; C16-N17-O18-H46 128°	3.64
3	C1-P2-C4-C5 135°; C6-C7-O8-C9 153°; C7-O8-C9-C10 -47°; C15-C16-N17-O18 170°; C16-N17-O18-H46 127°	4.45
4	C1-P2-C4-C5 77°; C6-C7-O8-C9 -94°; C7-O8-C9-C10 153°; C15-C16-N17-O18 58°; C16-N17-O18-H46 125°	4.70
5	C1-P2-C4-C5 78°; C6-C7-O8-C9 147°; C7-O8-C9-C10 -53°; C15-C16-N17-O18 -53°; C16-N17-O18-H46 -124°; O8 on C9 equatorial; N20 on C9 axial; C15 on C14 equatorial; O8 on C9 axial; C10 on C9 equatorial; C13 on C14 axial; N17 on C16 equatorial; C21 on N20 axial	4.81